Calculated enthalpies of isomers (isolated molecules, 298.15 K)

C9H8O2 (±0.02 eV)

isomer: relative enthalpy (eV)
C#CCCC(=O)/C=C(\O)C#C: 3.598
CC(=O)c1cccc(C=O)c1: 0.000
C#Cc1ccc(OOC)cc1: 4.569
O=C1C[C@H]1Oc1ccccc1: 2.255

C9H18N2 (±0.009 eV)

C1CC[C@H]2NCCC[C@@H]2NC1: 0.090
C1CC[C@H]2NCCC[C@H]2NC1: 0.000

C10H16O3S (±0.01 eV)

COC(=O)[C@H]1SCC[C@@H]2CC[C@H]2[C@@H]1O: 0.009
COC(=O)[C@H]1SCC[C@@H]2CC[C@H]2[C@H]1O: 0.048
COC(=O)[C@H]1SCC[C@H]2CC[C@@H]2[C@H]1O: 0.000
COC(=O)[C@H]1SCC[C@H]2CC[C@H]2[C@@H]1O: 0.102

C4H5F3N4 (±0.02 eV)

CN(c1nc[nH]n1)C(F)(F)F: 0.386
N[C@H](c1c[nH]nn1)C(F)(F)F: 0.890
Nc1nnc(CC(F)(F)F)[nH]1: 0.000
CCn1nnnc1C(F)(F)F: 1.474
FC(F)(F)NNc1cc[nH]n1: 1.370
CCc1nnn(C(F)(F)F)n1: 1.415
NCn1cc(C(F)(F)F)nn1: 1.079
Cc1nnc(N)n1C(F)(F)F: 0.314

C5H6S (±0.013 eV)

C#CC[C@H]1CS1: 1.314
CC#C[C@H]1CS1: 1.221
C#CCC(C)=S: 1.233
C#CCCC=S: 1.413
CC#CCC=S: 1.286
S[C@H]1[C@@H]2C=C[C@H]12: 1.950
CC#CC(C)=S: 0.995
SC1C=CC=C1: 0.000

C16H20N2O3S2 (±0.014 eV)

C[C@H](Sc1nnc(COc2ccco2)o1)[C@@H]1SC[C@H]2CCC[C@H]21: 0.000
C[C@H](Sc1nnc(COc2ccco2)o1)[C@@H]1SC[C@H]2CCC[C@@H]21: 0.309
C[C@H](Sc1nnc(COc2ccco2)o1)[C@H]1SC[C@@H]2CCC[C@@H]21: 0.034
C[C@H](Sc1nnc(COc2ccco2)o1)[C@@H]1SC[C@@H]2CCC[C@H]21: 0.099